**Effects of one substituent (computed, isolated molecules, 298.15 K, from a machine-learned potential, ±0.02 eV)**

Addition of hydrogen cyanide to the carbonyl group with C#N:

substituent: molecule | product | reaction enthalpy (eV)
acetamido: CC(=O)NCC(=O)CS | CC(=O)NCC(O)(C#N)CS | -0.622
carbamoyl: NC(=O)CC(=O)CS | N#CC(O)(CS)CC(N)=O | -0.619
carboxy: O=C(O)CC(=O)CS | N#CC(O)(CS)CC(=O)O | -0.602
hydroxy: O=C(CO)CS | N#CC(O)(CO)CS | -0.597
mercapto: O=C(CS)CS | N#CC(O)(CS)CS | -0.575
methylsulfonyl: CS(=O)(=O)CC(=O)CS | CS(=O)(=O)CC(O)(C#N)CS | -0.547
cyclopropyl: O=C(CS)CC1CC1 | N#CC(O)(CS)CC1CC1 | -0.542
dimethoxyphosphoryl: COP(=O)(CC(=O)CS)OC | COP(=O)(CC(O)(C#N)CS)OC | -0.520

Bond dissociation enthalpy:

substituent: molecule | product | bond dissociation enthalpy (eV)
carbamoyl: COC(O)(CN)CC(N)=O | CO[C](CN)CC(N)=O + [OH] | 4.377
dimethylamino: COC(O)(CN)CN(C)C | CO[C](CN)CN(C)C + [OH] | 4.424
ethynyl: C#CCC(O)(CN)OC | C#CC[C](CN)OC + [OH] | 4.431
silyl: COC(O)(CN)C[SiH3] | CO[C](CN)C[SiH3] + [OH] | 4.447
2-furyl: COC(O)(CN)Cc1ccco1 | CO[C](CN)Cc1ccco1 + [OH] | 4.476
ethyl: CCCC(O)(CN)OC | CCC[C](CN)OC + [OH] | 4.489
H: COC(C)(O)CN | CO[C](C)CN + [OH] | 4.499